Calculated conformers (isolated molecules, atoms numbered as in the SMILES, hydrogens last, ±0.1 kcal/mol)

C#CC[C@H]1COC(=O)[C@@H]1[Si](C)(C)C

conformer	shape	relative energy (kcal/mol)
1	C2-C3-C4-C5 -177°; C7-C9-Si10-C11 179°	0.00
2	C2-C3-C4-C5 65°; C7-C9-Si10-C11 -179°	0.04
3	C2-C3-C4-C5 -63°; C7-C9-Si10-C11 -168°	0.38
4	C2-C3-C4-C5 59°; C7-C9-Si10-C11 -50°	0.64
5	C2-C3-C4-C5 -59°; C7-C9-Si10-C11 -179°	0.85

CO[C@H](Cl)Oc1[nH]c(CO[C@]23CCCCCC[C@@H]2CC3)nc1Br

conformer	shape	relative energy (kcal/mol)
1	C1-O2-C3-Cl4 65°; O2-C3-O5-C6 -169°; C3-O5-C6-N7 -105°; N7-C8-C9-O10 52°; C8-C9-O10-C11 100°	0.00
2	C1-O2-C3-Cl4 67°; O2-C3-O5-C6 -164°; C3-O5-C6-N7 -97°; N7-C8-C9-O10 12°; C8-C9-O10-C11 -171°	0.84
3	C1-O2-C3-Cl4 67°; O2-C3-O5-C6 -166°; C3-O5-C6-N7 -108°; N7-C8-C9-O10 35°; C8-C9-O10-C11 118°	2.07
4	C1-O2-C3-Cl4 -74°; O2-C3-O5-C6 -67°; C3-O5-C6-N7 94°; N7-C8-C9-O10 -26°; C8-C9-O10-C11 161°	3.57
5	C1-O2-C3-Cl4 -170°; O2-C3-O5-C6 -165°; C3-O5-C6-N7 -101°; N7-C8-C9-O10 -64°; C8-C9-O10-C11 -68°	4.11